Computed electron affinities of radicals (isolated molecules, 298.15 K, ±0.03 eV)

radical: anion, electron affinity (eV)
[O]C=Cc1ccncc1: [O-]C=Cc1ccncc1, 2.583
[CH2]C(=O)Oc1cc2cccc([N+](=O)[O-])c2[nH]1: [CH2-]C(=O)Oc1cc2cccc([N+](=O)[O-])c2[nH]1, 2.824
CC(=O)OC1=Cc2cccc([N+](=O)[O-])c2[N]1: CC(=O)Oc1cc2cccc([N+](=O)[O-])c2[n-]1, 3.394